**Calculated bond strengths of CN(O)c1cc(N(C)c2cccc(C(F)(F)F)c2)cn1C(N)=O (isolated molecules, 298.15 K, some bonds left out, ±3 kJ/mol)**

| bond | radicals formed | bond dissociation enthalpy (kJ/mol) |
| --- | --- | --- |
| C-F | CN(O)c1cc(N(C)c2cccc([C](F)F)c2)cn1C(N)=O + [F] | 500.1 |
| C-H | CN(O)c1[c]c(N(C)c2cccc(C(F)(F)F)c2)cn1C(N)=O + [H] | 498.4 |
| C-H | CN(O)c1cc(N(C)c2cc[c]c(C(F)(F)F)c2)cn1C(N)=O + [H] | 481.3 |
| C-H | CN(O)c1cc(N(C)c2c[c]cc(C(F)(F)F)c2)cn1C(N)=O + [H] | 472.2 |
| C-H | CN(O)c1cc(N(C)c2[c]ccc(C(F)(F)F)c2)cn1C(N)=O + [H] | 469.0 |
| C-H | CN(O)c1cc(N(C)c2[c]c(C(F)(F)F)ccc2)cn1C(N)=O + [H] | 464.4 |
| C-C | CN(O)c1cc(N(C)c2c[c]ccc2)cn1C(N)=O + F[C](F)F | 463.7 |
| C-H | CN(O)c1cc(N(C)c2cccc(C(F)(F)F)c2)[c]n1C(N)=O + [H] | 440.4 |
| C-N | CN(O)c1cc(N(C)c2cccc(C(F)(F)F)c2)cn1[C]=O + [NH2] | 422.4 |
| C-H | [CH2]N(O)c1cc(N(C)c2cccc(C(F)(F)F)c2)cn1C(N)=O + [H] | 407.2 |
| C-N | CN(O)c1c[c]cn1C(N)=O + C[N]c1cccc(C(F)(F)F)c1 | 385.2 |
| C-H | [CH2]N(c1cccc(C(F)(F)F)c1)c1cc(N(C)O)n(C(N)=O)c1 + [H] | 377.6 |
| C-N | C[N]O + CN(c1cccc(C(F)(F)F)c1)c1c[c]n(C(N)=O)c1 | 365.4 |
| C-N | C[N]c1cc(N(C)O)n(C(N)=O)c1 + FC(F)(F)c1c[c]ccc1 | 353.9 |
| O-H | CN([O])c1cc(N(C)c2cccc(C(F)(F)F)c2)cn1C(N)=O + [H] | 304.9 |
| C-N | CN(O)C1=CC(N(C)c2cccc(C(F)(F)F)c2)=C[N]1 + N[C]=O | 279.2 |
| C-N | CN(O)c1cc([N]c2cccc(C(F)(F)F)c2)cn1C(N)=O + [CH3] | 269.2 |
| C-N | [CH3] + CN(c1cccc(C(F)(F)F)c1)c1cc([N]O)n(C(N)=O)c1 | 222.8 |
| N-O | C[N]c1cc(N(C)c2cccc(C(F)(F)F)c2)cn1C(N)=O + [OH] | 152.1 |